Bonds broken and formed (computed, isolated molecules, 298.15 K, bond dissociation enthalpies in kcal/mol, ±0.6 kcal/mol):

CC(=O)Oc1ccc(C=O)nn1 + BrBr -> O=CBr + CC(=O)Oc1ccc(Br)nn1: ΔH -4.1 kcal/mol
  broken: C-C in CC(=O)Oc1ccc(C=O)nn1 95.5, Br-Br in BrBr 46.0
  formed: C-Br in O=CBr 67.7, C-Br in CC(=O)Oc1ccc(Br)nn1 77.9